# Conformers, computed (isolated molecules, atoms numbered as in the SMILES, hydrogens last, ±0.1 kcal/mol)

## N#Cn1nnnc1CNc1ccc(OC=O)s1

| conformer | shape | energy above the lowest (kcal/mol) |
| --- | --- | --- |
| 1 | N6-C7-C8-N9 -129°; C7-C8-N9-C10 75°; C8-N9-C10-C11 -5°; C12-C13-O14-C15 -178°; C13-O14-C15-O16 -1° | 0.00 |
| 2 | N6-C7-C8-N9 -134°; C7-C8-N9-C10 73°; C8-N9-C10-C11 -4°; C12-C13-O14-C15 3°; C13-O14-C15-O16 0° | 1.25 |
| 3 | N6-C7-C8-N9 -61°; C7-C8-N9-C10 -63°; C8-N9-C10-C11 -32°; C12-C13-O14-C15 -3°; C13-O14-C15-O16 1° | 2.07 |
| 4 | N6-C7-C8-N9 -66°; C7-C8-N9-C10 -60°; C8-N9-C10-C11 -43°; C12-C13-O14-C15 -9°; C13-O14-C15-O16 1° | 2.10 |
| 5 | N6-C7-C8-N9 -22°; C7-C8-N9-C10 169°; C8-N9-C10-C11 12°; C12-C13-O14-C15 2°; C13-O14-C15-O16 0° | 2.53 |

## C1CC[C@H]2[C@H](C1)CC[C@@H]2OC[C@H]1OCS[C@@H]2CCCC[C@H]12

| conformer | shape | energy above the lowest (kcal/mol) |
| --- | --- | --- |
| 1 | C8-C9-O10-C11 74°; C9-O10-C11-C12 175°; O10-C11-C12-O13 -73° | 0.00 |
| 2 | C8-C9-O10-C11 81°; C9-O10-C11-C12 83°; O10-C11-C12-O13 70° | 0.34 |
| 3 | C8-C9-O10-C11 152°; C9-O10-C11-C12 -173°; O10-C11-C12-O13 73° | 0.85 |
| 4 | C8-C9-O10-C11 175°; C9-O10-C11-C12 -163°; O10-C11-C12-O13 -66° | 1.26 |

## C1CC[C@H]2[C@H](C1)CC[C@@H]2OC[C@H]1OCS[C@@H]2CCCC[C@@H]12

| conformer | shape | energy above the lowest (kcal/mol) |
| --- | --- | --- |
| 1 | C8-C9-O10-C11 71°; C9-O10-C11-C12 175°; O10-C11-C12-O13 -80°; C9 on C4 equatorial; C7 on C5 equatorial; C11 on C12 axial; C17 on C16 equatorial; C20 on C21 equatorial; S15 on C16 equatorial; C12 on C21 equatorial | 0.00 |
| 2 | C8-C9-O10-C11 176°; C9-O10-C11-C12 -169°; O10-C11-C12-O13 -80°; C9 on C4 equatorial; C7 on C5 equatorial; C11 on C12 axial; C17 on C16 equatorial; C20 on C21 equatorial; S15 on C16 equatorial; C12 on C21 equatorial | 1.15 |
| 3 | C8-C9-O10-C11 149°; C9-O10-C11-C12 174°; O10-C11-C12-O13 46°; C9 on C4 equatorial; C7 on C5 equatorial; C11 on C12 axial; C17 on C16 equatorial; C20 on C21 equatorial; S15 on C16 equatorial; C12 on C21 equatorial | 3.65 |
| 4 | C8-C9-O10-C11 84°; C9-O10-C11-C12 -90°; O10-C11-C12-O13 151°; C9 on C4 equatorial; C7 on C5 equatorial; C11 on C12 axial; C17 on C16 equatorial; C20 on C21 equatorial; S15 on C16 equatorial; C12 on C21 equatorial | 3.71 |
| 5 | C8-C9-O10-C11 107°; C9-O10-C11-C12 -83°; O10-C11-C12-O13 70° | 5.81 |

## C1CC[C@H]2[C@@H](C1)CC[C@H]2OC[C@H]1OCS[C@H]2CCCC[C@H]12

| conformer | shape | energy above the lowest (kcal/mol) |
| --- | --- | --- |
| 1 | C8-C9-O10-C11 -80°; C9-O10-C11-C12 -180°; O10-C11-C12-O13 -79° | 0.00 |
| 2 | C8-C9-O10-C11 -69°; C9-O10-C11-C12 -160°; O10-C11-C12-O13 154° | 1.12 |
| 3 | C8-C9-O10-C11 -83°; C9-O10-C11-C12 -85°; O10-C11-C12-O13 150° | 1.75 |
| 4 | C8-C9-O10-C11 -89°; C9-O10-C11-C12 -100°; O10-C11-C12-O13 64° | 2.07 |
| 5 | C8-C9-O10-C11 -81°; C9-O10-C11-C12 -173°; O10-C11-C12-O13 64° | 2.18 |

## C1CC[C@H]2[C@@H](C1)CC[C@H]2OC[C@@H]1OCS[C@H]2CCCC[C@@H]12

| conformer | shape | energy above the lowest (kcal/mol) |
| --- | --- | --- |
| 1 | C8-C9-O10-C11 -72°; C9-O10-C11-C12 178°; O10-C11-C12-O13 -170°; C9 on C4 equatorial; C7 on C5 axial; C11 on C12 axial; C17 on C16 equatorial; C20 on C21 axial; S15 on C16 axial; C12 on C21 equatorial | 0.00 |
| 2 | C8-C9-O10-C11 -171°; C9-O10-C11-C12 -178°; O10-C11-C12-O13 -52°; C9 on C4 equatorial; C7 on C5 axial; C11 on C12 axial; C17 on C16 equatorial; C20 on C21 axial; S15 on C16 axial; C12 on C21 equatorial | 0.58 |
| 3 | C8-C9-O10-C11 -75°; C9-O10-C11-C12 -123°; O10-C11-C12-O13 -165°; C9 on C4 equatorial; C7 on C5 axial; C11 on C12 axial; C17 on C16 equatorial; C20 on C21 axial; S15 on C16 axial; C12 on C21 equatorial | 1.38 |

## C=C(C)NC(=O)N[SiH3]

| conformer | shape | energy above the lowest (kcal/mol) |
| --- | --- | --- |
| 1 | C1-C2-N4-C5 -31°; C2-N4-C5-O6 173°; N4-C5-N7-Si8 -177° | 0.00 |
| 2 | C1-C2-N4-C5 1°; C2-N4-C5-O6 0°; N4-C5-N7-Si8 -180° | 0.44 |
| 3 | C1-C2-N4-C5 169°; C2-N4-C5-O6 1°; N4-C5-N7-Si8 -179° | 0.83 |
| 4 | C1-C2-N4-C5 -4°; C2-N4-C5-O6 -3°; N4-C5-N7-Si8 -23° | 2.44 |
| 5 | C1-C2-N4-C5 -161°; C2-N4-C5-O6 175°; N4-C5-N7-Si8 -180° | 2.62 |